## Geometry (calculated, isolated molecules, Å, at the energy minimum)

27
C13H13Br
C 4.318 0.653 -0.581
H 2.231 0.627 -0.529
H -2.245 0.682 -3.158
H -2.167 3.265 0.256
C 0.574 -1.115 0.834
H -2.035 1.296 1.739
C -1.939 -1.324 1.037
H 4.004 -1.424 1.009
Br 4.454 2.142 -1.719
C 1.919 -1.554 1.146
C 3.142 0.157 -0.184
H -2.440 -1.127 1.989
H -0.388 -2.585 1.970
C -2.199 0.821 -2.087
C -0.517 -1.726 1.319
H -2.461 -2.177 0.595
H -2.270 2.965 -2.199
C -2.070 -0.128 0.137
C -2.156 2.272 -0.170
H 2.002 -2.414 1.801
H 5.273 0.248 -0.285
H 0.446 -0.258 0.185
C -2.084 1.162 0.665
H -2.112 -1.282 -1.669
C 3.061 -0.992 0.696
C -2.213 2.104 -1.549
C -2.128 -0.285 -1.247

Structure: Br/C=C/C=C\C=C\Cc1ccccc1

30
C11H13NO5
H -1.298 -0.477 1.400
C 2.170 0.813 -0.674
H -4.078 -3.501 0.320
O 4.423 4.067 0.360
C -0.765 -1.417 1.267
H -1.201 -3.498 0.954
O -1.424 0.123 -1.046
O 1.084 -2.135 -0.052
C -0.077 -0.269 -0.978
C 0.990 3.222 0.086
C 0.194 2.133 -0.250
O 2.653 5.266 0.706
H 4.051 1.823 -0.361
H 2.619 -0.128 -0.962
H -0.882 2.215 -0.229
H -0.168 -1.633 2.151
H -1.969 -0.673 -0.977
C 0.173 -1.351 0.079
H -3.860 -3.070 -1.390
H 0.562 4.167 0.379
O -2.463 -2.295 -0.147
C -3.346 -3.349 -0.476
H -2.444 -2.634 1.889
C 2.975 1.889 -0.337
H 0.270 -0.689 -1.927
N 3.211 4.224 0.394
H -2.795 -4.278 -0.637
C -1.747 -2.554 1.050
C 0.778 0.929 -0.631
C 2.366 3.078 0.038

Structure: COCCC(=O)[C@@H](O)c1ccc([N+](=O)[O-])cc1

14
C4H6N2O2
N -0.984 1.429 -1.306
H 1.909 -2.606 -0.542
O 0.368 1.396 1.877
N 0.057 1.881 0.803
H -1.386 -0.951 -0.497
C 0.948 -2.118 -0.603
H -0.763 2.426 -1.344
C -0.608 0.952 -0.213
O 0.224 3.040 0.467
H 0.279 -2.428 -1.395
H 1.283 -0.875 1.053
H -1.198 -0.500 1.208
C -0.730 -0.471 0.225
C 0.601 -1.174 0.268

Structure: C=CCC(=N)[N+](=O)[O-]

31
C10H17NO3
H 0.145 -2.877 -0.827
H -1.204 -4.630 0.729
H 1.155 -3.185 2.046
O -0.768 2.464 0.469
H -1.965 4.779 0.150
C -0.821 -3.871 1.410
H 1.295 -4.415 0.774
H -3.067 3.455 -0.265
H -2.892 4.843 -1.376
N 1.172 1.020 -0.878
C 1.098 -1.222 0.148
C -0.605 2.694 -0.701
H 2.838 0.586 0.313
H 2.117 -1.446 -0.181
H 2.839 2.173 -0.440
C 0.263 -2.480 0.181
C -2.385 4.198 -0.668
H -1.130 -4.115 2.423
H 1.181 -0.808 1.157
H -1.987 -2.287 0.260
C 2.210 1.431 0.049
O -1.340 3.558 -1.410
C 0.680 -3.603 1.157
H 1.790 1.867 0.957
C -1.111 -2.449 0.882
C 0.499 -0.171 -0.764
C 0.469 2.067 -1.570
H -0.007 1.668 -2.461
O -0.528 -0.371 -1.392
H -1.111 -1.719 1.694
H 1.170 2.845 -1.870

Structure: COC(=O)CN(C)C(=O)CC1CCC1

17
C4H8O4Si
H 0.870 -1.163 -2.777
C 0.296 0.188 -1.251
H 1.127 -0.556 1.619
H 0.147 0.569 3.513
H -0.750 1.571 0.845
O 2.373 0.208 -2.440
H 1.740 -1.355 -1.256
C 1.350 -0.618 -1.962
C -1.738 -0.118 0.029
H -2.177 1.000 1.738
H 2.138 1.110 -2.195
O -0.710 -0.601 -0.822
Si -0.130 -0.269 2.335
C -1.288 0.691 1.193
H -0.764 -1.533 2.744
O 0.354 1.382 -1.119
O -2.839 -0.506 -0.191

Structure: O=C(CO)OC(=O)C[SiH3]

35
C7H14F3N3O5S3
H 2.234 2.151 -1.256
H 1.734 0.746 -2.270
F 2.313 -3.282 -1.539
H -1.685 -2.385 0.504
H -1.549 -1.243 2.579
H -3.119 -0.857 1.856
C 0.057 0.860 1.709
H 0.460 -1.645 0.758
S 1.015 2.269 2.343
F 1.265 -2.887 -3.366
F 0.895 -4.726 -2.310
H 1.249 2.410 -2.733
H -0.215 3.828 1.359
N 0.243 -1.468 -1.268
H 1.508 0.340 0.225
O -2.493 -0.960 -0.628
C -1.607 -1.299 0.410
S -1.725 1.047 1.913
N 0.115 3.607 2.291
O 1.231 1.981 3.722
N 0.102 -2.875 -1.368
O -0.289 2.895 -0.392
C -2.044 -0.724 1.755
H -2.284 -0.075 -0.957
H -0.796 -3.158 -1.746
H 0.382 0.072 2.394
C 0.421 0.400 0.304
C 1.141 -3.429 -2.142
H -0.585 3.638 3.017
C -0.124 -1.027 0.072
O 2.104 2.421 1.432
S -0.020 1.615 -0.982
C 1.469 1.737 -1.908
H -0.368 -1.020 -1.943
O -1.036 1.046 -1.835

Structure: CS(=O)(=O)[C@@H]1[C@H](NNC(F)(F)F)[C@H](O)CS[C@@H]1S(N)(=O)=O